Computed positions (pm) and forces (nN, ±0.014), distorted molecules. Atoms in the order of the SMILES, hydrogens last

NCC/C=C/COS(=O)(=O)O:

Energy above the relaxed shape: 155 zJ

atom x y z Fx Fy Fz
N1 142.8 123.9 53.3 -0.003 0.006 0.091
C2 221.7 52.9 -48.8 -0.034 0.024 -0.080
C3 175.2 -92.1 -60.6 0.035 -0.054 0.069
C4 26.7 -99.0 -75.8 0.069 0.070 -0.055
C5 -54.5 -147.7 17.8 -0.038 -0.083 0.025
C6 -203.9 -135.4 12.6 -0.090 -0.827 -0.336
O7 -247.9 -9.0 -41.0 1.265 -1.746 0.168
S8 -205.6 113.9 44.6 -15.504 11.374 -8.224
O9 -328.6 206.2 23.7 7.041 -5.313 1.433
O10 -174.5 82.5 173.1 3.588 -3.156 7.498
O11 -98.2 184.8 -32.7 2.890 -0.584 -0.167
H12 136.7 69.2 138.5 0.069 0.001 0.013
H13 187.0 211.7 77.7 -0.024 -0.027 -0.010
H14 328.5 55.3 -26.8 0.004 -0.012 0.003
H15 206.0 104.3 -143.7 0.013 -0.008 0.041
H16 205.5 -147.6 28.6 -0.013 0.020 -0.037
H17 226.0 -137.4 -145.9 -0.011 0.007 0.000
H18 -16.2 -49.9 -162.6 -0.007 -0.010 -0.023
H19 -13.0 -194.4 106.4 0.011 -0.019 0.007
H20 -246.3 -147.9 112.0 -0.024 0.011 -0.020
H21 -248.9 -208.2 -54.5 0.019 -0.073 0.067
H22 -7.2 155.5 5.6 0.746 0.397 -0.465

Bond to hydrogen, length, relaxed length, force on H away from its neighbour:
N1–H12 101.4 101.4 0.006
N1–H13 101.3 101.3 -0.036
C2–H14 109.1 109.1 0.004
C2–H15 109.1 109.1 -0.041
C3–H16 109.3 109.3 -0.044
C3–H17 109.1 109.1 -0.008
C4–H18 108.6 108.6 0.017
C5–H19 108.4 108.4 0.018
C6–H20 108.8 108.8 -0.010
C6–H21 108.8 108.8 0.000
O11–H22 103.0 103.0 0.373

CC(=O)O[C@H](O)/C=C\C(=O)[N+](=O)[O-]:

Energy above the relaxed shape: 857 zJ

atom x y z Fx Fy Fz
C1 226.1 103.2 183.0 -2.460 8.041 2.655
C2 164.3 133.1 53.6 -9.213 -7.428 15.879
O3 220.2 151.8 -37.2 13.515 6.534 -20.708
O4 35.9 98.5 46.1 -4.662 0.254 5.615
C5 -32.2 111.0 -72.9 12.725 -2.618 -6.240
O6 -22.3 230.2 -132.8 -10.648 3.883 1.479
C7 -159.6 63.3 -74.5 -8.880 -12.521 1.522
C8 -198.5 -83.9 -64.2 15.410 12.673 0.120
C9 -78.1 -175.1 -42.8 -7.309 -0.585 -1.786
O10 36.7 -176.2 -58.7 3.644 1.727 0.276
N11 -139.9 -312.6 -29.7 -9.144 -12.169 -1.311
O12 -276.5 -335.8 -34.9 6.171 4.984 0.952
O13 -81.5 -423.4 -40.8 2.473 5.243 0.931
H14 323.3 141.4 194.9 1.838 0.781 -0.592
H15 223.4 10.6 213.4 -0.074 -8.722 0.913
H16 166.8 145.1 266.0 0.092 0.745 -0.563
H17 38.5 54.2 -149.5 -2.440 -0.833 2.284
H18 62.1 249.4 -145.4 9.111 2.031 -1.603
H19 -236.7 134.3 -82.3 -1.646 1.093 -0.415
H20 -291.5 -107.5 -57.1 -8.501 -3.110 0.591

Bond to hydrogen, length, relaxed length, force on H away from its neighbour:
C1–H14 105.1 108.5 1.916
C1–H15 97.5 108.8 8.570
C1–H16 110.3 108.7 -0.190
C5–H17 118.7 108.9 -2.528
O6–H18 87.5 96.3 9.468
C7–H19 105.1 108.2 1.977
C8–H20 96.2 107.7 9.024

Cc1ccc(/C=C(/C#N)C2CC2)cc1:

Energy above the relaxed shape: 1355 zJ

atom x y z Fx Fy Fz
C1 39.5 -380.2 216.7 -0.239 -18.434 6.260
C2 49.7 -256.5 183.1 -3.591 20.538 -9.790
C3 153.2 -159.5 192.0 2.947 -24.691 9.974
C4 160.5 -44.5 151.4 12.923 14.377 -2.382
C5 75.2 18.4 81.7 -16.546 5.471 -7.467
C6 73.7 163.6 24.3 10.830 -13.992 20.037
C7 16.0 218.3 -62.5 -11.045 0.995 -19.423
C8 46.7 346.9 -93.5 -2.695 19.437 -1.049
N9 35.1 473.1 -102.5 2.032 -13.271 0.450
C10 -57.1 139.3 -170.6 -1.569 15.117 -3.142
C11 -57.1 209.1 -313.9 -6.381 -8.038 2.841
C12 -194.6 197.6 -220.7 9.417 -11.366 -6.525
C13 -55.9 -53.9 74.2 4.030 -2.497 -1.088
C14 -60.5 -193.8 109.6 12.435 9.069 2.972
H15 139.6 -425.5 234.2 -0.718 0.043 0.244
H16 -14.9 -391.3 314.8 0.793 0.007 -0.890
H17 -14.7 -460.4 153.0 1.159 2.963 0.681
H18 242.6 -221.6 242.1 -1.968 3.442 -1.521
H19 260.0 9.1 146.4 -1.089 -1.256 1.416
H20 117.2 230.6 89.6 2.911 1.558 2.497
H21 -58.9 44.7 -178.7 1.099 -10.634 0.278
H22 -66.7 134.2 -398.4 0.862 2.070 1.671
H23 -22.4 303.4 -331.8 1.558 3.404 -0.357
H24 -217.0 278.1 -177.7 -4.207 9.970 5.193
H25 -254.8 110.3 -244.3 -0.970 1.565 -0.127
H26 -139.0 -16.9 15.9 -0.149 0.533 0.459
H27 -144.9 -232.8 105.8 -11.825 -6.378 -1.213

Bond to hydrogen, length, relaxed length, force on H away from its neighbour:
C1–H15 111.3 108.8 -0.625
C1–H16 112.7 109.1 -1.158
C1–H17 115.9 108.9 -2.967
C3–H18 119.8 108.2 -3.888
C4–H19 113.1 108.2 -1.615
C6–H20 103.2 108.3 3.819
C10–H21 95.0 107.8 10.549
C11–H22 113.3 107.8 -2.687
C11–H23 102.1 107.9 3.737
C12–H24 94.0 107.9 11.920
C12–H25 108.6 107.9 -0.693
C13–H26 108.0 108.1 0.049
C14–H27 93.1 108.3 13.448

C[C@H](O)COP(=O)(O)O:

Energy above the relaxed shape: 52 zJ

atom x y z Fx Fy Fz
C1 -9.5 105.1 192.7 -2.856 0.195 -2.196
C2 -81.5 -6.1 116.9 1.698 -0.192 -1.359
O3 11.1 -113.4 110.7 0.998 -0.433 1.068
C4 -122.1 28.2 -25.8 -0.280 3.886 1.639
O5 -10.1 72.0 -102.9 0.755 -1.159 -1.250
P6 87.7 -41.2 -165.0 -4.498 -3.296 3.691
O7 15.7 -172.8 -175.7 1.812 3.159 -0.541
O8 210.0 -40.6 -69.2 1.622 0.371 -0.795
O9 146.1 23.2 -291.2 -0.327 -0.290 -3.842
H10 75.4 137.8 136.1 0.790 0.299 -0.240
H11 15.9 72.7 289.1 0.878 -0.847 1.945
H12 -80.4 187.0 203.4 0.222 0.394 0.007
H13 -170.5 -38.9 165.8 -1.159 -0.167 1.058
H14 -21.1 -181.0 51.5 -0.308 -0.522 -0.580
H15 -187.8 118.6 -17.7 0.488 -1.296 -0.534
H16 -173.9 -52.0 -73.6 -0.402 -0.946 -0.555
H17 186.0 -73.2 18.0 -0.572 -0.154 0.482
H18 102.8 -14.0 -372.8 1.141 0.998 2.001

Bond to hydrogen, length, relaxed length, force on H away from its neighbour:
C1–H10 107.1 108.9 0.844
C1–H11 104.8 108.8 2.263
C1–H12 108.9 108.9 0.153
C2–H13 106.7 109.6 1.503
O3–H14 95.5 96.5 0.833
C4–H15 112.0 108.8 -1.370
C4–H16 106.8 109.0 1.154
O8–H17 96.1 97.1 0.632
O9–H18 99.6 96.1 -2.509

CC(=O)NC(=N)CN:

Energy above the relaxed shape: 24 zJ

atom x y z Fx Fy Fz
C1 -153.4 221.5 -47.7 0.020 -0.015 -0.028
C2 -136.4 96.7 35.3 0.027 -0.023 0.033
O3 -211.8 69.6 126.8 -0.017 0.008 0.002
N4 -31.4 16.6 -1.4 0.003 0.058 -0.067
C5 8.5 -102.4 60.7 0.011 0.017 0.144
N6 -43.2 -157.6 162.4 0.019 -0.003 -0.024
C7 124.0 -168.5 -11.1 2.161 3.022 4.187
N8 213.8 -69.6 -70.9 0.065 0.080 0.050
H9 -71.1 238.2 -116.8 -0.021 0.010 0.016
H10 -246.1 212.8 -104.0 -0.002 0.007 -0.001
H11 -162.9 306.4 19.4 -0.003 -0.001 -0.003
H12 31.8 47.9 -73.7 -0.016 -0.008 0.027
H13 -123.0 -103.4 194.8 -0.025 0.012 0.004
H14 85.4 -223.6 -85.5 -2.253 -3.248 -4.400
H15 171.0 -236.5 59.9 0.014 0.083 0.072
H16 272.4 -112.8 -140.8 0.001 -0.008 -0.001
H17 275.6 -30.9 -0.7 0.013 0.011 -0.017

Bond to hydrogen, length, relaxed length, force on H away from its neighbour:
C1–H9 108.8 108.8 -0.025
C1–H10 108.8 108.8 0.002
C1–H11 108.6 108.6 -0.002
N4–H12 101.0 101.0 -0.032
N6–H13 101.8 101.8 0.027
C7–H14 100.3 109.1 5.915
C7–H15 109.0 109.0 0.001
N8–H16 100.9 100.9 0.005
N8–H17 101.2 101.2 0.000

C=C/C=C\OCC(=C)CF:

Energy above the relaxed shape: 44 zJ

atom x y z Fx Fy Fz
C1 279.3 -270.8 -93.3 0.487 1.081 0.736
C2 166.3 -209.1 -57.0 -0.068 0.292 1.646
C3 159.0 -122.8 61.4 -2.848 1.500 -0.585
C4 44.9 -56.9 99.4 3.318 -1.303 1.083
O5 -70.8 -83.4 40.1 -3.213 1.286 -0.447
C6 -175.7 15.9 71.7 -1.244 -3.839 -0.859
C7 -141.5 146.4 17.0 0.942 2.239 -1.674
C8 -144.2 259.9 86.4 -0.748 -0.413 2.489
C9 -101.4 148.3 -128.4 -1.875 -0.009 -0.272
F10 -82.2 276.8 -174.5 0.077 0.143 0.162
H11 281.6 -333.4 -178.9 0.216 -0.757 -0.844
H12 372.6 -250.5 -39.5 -0.607 -0.380 -0.364
H13 72.7 -226.3 -108.9 0.198 0.004 -0.132
H14 244.2 -99.5 120.3 1.233 -0.127 0.326
H15 41.3 8.3 188.3 0.200 -0.441 -0.871
H16 -268.8 -29.5 23.2 1.999 1.124 0.963
H17 -191.4 17.8 179.6 0.080 0.112 0.026
H18 -123.0 357.6 45.8 0.093 -0.236 -0.279
H19 -172.5 254.7 193.9 0.368 0.237 -1.405
H20 -12.7 92.5 -147.8 1.200 -0.633 0.095
H21 -181.7 103.6 -189.0 0.193 0.122 0.200

Bond to hydrogen, length, relaxed length, force on H away from its neighbour:
C1–H11 106.1 107.9 1.133
C1–H12 109.6 108.2 -0.766
C2–H13 108.4 108.2 -0.108
C3–H14 106.2 108.1 1.142
C4–H15 110.3 108.3 -0.969
C6–H16 114.4 108.9 -2.482
C6–H17 109.1 109.2 0.016
C8–H18 107.9 107.9 -0.090
C8–H19 111.3 108.1 -1.462
C9–H20 106.6 109.0 1.313
C9–H21 110.1 109.2 -0.300

CC(=O)OCC[C@H](Br)c1ccc(C)cc1:

Energy above the relaxed shape: 1391 zJ

atom x y z Fx Fy Fz
C1 176.8 164.1 -73.3 12.135 -10.641 -8.493
C2 107.0 188.0 36.7 -7.185 9.650 13.306
O3 148.6 214.1 153.3 -2.928 -2.754 -6.179
O4 -33.8 233.2 -4.4 6.502 -2.810 -0.943
C5 -123.8 266.6 94.9 1.329 -0.469 2.670
C6 -162.1 137.0 179.6 5.162 4.422 1.108
C7 -221.7 30.9 98.7 -3.902 1.366 2.722
Br8 -317.7 -87.9 221.3 -0.712 -0.894 0.825
C9 -129.9 -40.5 27.5 11.503 -11.824 -2.199
C10 -16.8 -109.0 100.3 1.676 4.977 4.200
C11 90.3 -178.7 48.7 1.224 -1.923 -5.301
C12 96.8 -208.0 -91.3 -6.124 -1.599 -7.153
C13 196.2 -313.4 -181.7 2.933 16.704 6.267
C14 -26.7 -166.6 -184.5 3.840 4.144 28.188
C15 -135.6 -95.9 -100.7 6.372 -0.793 -2.015
H16 146.6 60.7 -118.0 0.063 2.744 0.773
H17 299.6 137.6 -55.6 -5.333 1.037 0.750
H18 196.2 227.2 -154.2 -1.751 2.610 -1.511
H19 -206.3 308.9 30.1 0.777 -0.229 2.505
H20 -69.2 336.5 173.0 -2.460 -1.285 -2.548
H21 -232.0 181.9 243.3 -1.763 0.063 2.418
H22 -58.8 109.0 244.3 -5.014 0.776 -3.017
H23 -301.5 56.3 33.8 -1.247 1.750 -0.736
H24 18.9 -76.6 208.6 -2.814 -1.002 -3.033
H25 181.6 -217.7 98.6 -1.842 0.996 0.822
H26 213.0 -385.5 -121.3 3.138 -7.877 5.782
H27 133.3 -329.0 -250.5 -6.287 -2.568 -9.118
H28 272.7 -231.3 -200.9 -0.340 -3.406 -0.505
H29 -43.9 -177.7 -272.9 -2.251 -2.692 -16.083
H30 -209.6 -58.1 -157.0 -4.693 1.529 -3.504

Bond to hydrogen, length, relaxed length, force on H away from its neighbour:
C1–H16 116.6 108.9 -2.745
C1–H17 126.9 108.4 -5.274
C1–H18 104.4 108.9 2.423
C5–H19 113.1 108.7 -2.087
C5–H20 118.2 108.7 -3.580
C6–H21 104.7 109.0 2.675
C6–H22 125.1 108.7 -5.876
C7–H23 105.9 108.8 1.810
C10–H24 118.5 108.2 -3.892
C11–H25 111.1 108.2 -1.494
C13–H26 95.5 108.9 10.151
C13–H27 94.5 108.8 11.245
C13–H28 113.8 109.1 -2.599
C14–H29 90.7 108.2 16.424
C15–H30 100.4 108.3 6.001

COC(=O)C[C@H](C(C)=O)C(=O)O:

Energy above the relaxed shape: 312 zJ

atom x y z Fx Fy Fz
C1 -185.7 -95.8 -328.2 2.941 4.200 2.344
O2 -100.3 -138.2 -216.2 -1.893 -1.982 -2.620
C3 -82.2 -58.8 -119.0 -1.481 9.483 5.220
O4 -125.1 66.2 -103.8 2.214 -8.984 -2.633
C5 1.3 -121.0 -7.5 -4.354 6.470 0.665
C6 27.4 -7.5 92.7 -1.654 -2.133 5.863
C7 114.7 108.8 49.5 -7.015 -5.001 2.405
C8 74.6 235.2 90.2 -3.587 7.257 4.554
O9 198.1 76.4 -22.4 9.092 -0.796 -6.626
C10 98.0 -76.4 215.4 0.593 -2.312 1.872
O11 123.8 -196.3 226.0 -0.804 3.542 -0.881
O12 124.7 8.7 321.7 -0.241 -0.526 -1.168
H13 -174.8 -175.3 -396.2 -0.812 -1.155 -1.264
H14 -283.8 -64.1 -291.1 0.284 -0.955 -0.437
H15 -131.1 -3.6 -361.0 -1.411 -1.203 -0.551
H16 -50.3 -199.5 39.2 -1.068 -1.725 0.837
H17 87.0 -153.1 -47.6 5.347 -2.258 -2.217
H18 -67.9 32.8 139.5 1.417 -0.979 -1.203
H19 63.3 240.0 205.9 0.121 -0.440 -3.006
H20 -29.5 263.6 48.0 2.851 -1.050 0.874
H21 148.2 310.5 65.8 0.055 0.392 -0.488
H22 164.7 -41.8 395.8 -0.595 0.150 -1.536

Bond to hydrogen, length, relaxed length, force on H away from its neighbour:
C1–H13 105.2 108.4 1.606
C1–H14 109.6 108.7 -0.679
C1–H15 112.1 108.6 -1.516
C5–H16 104.9 108.9 2.189
C5–H17 99.9 108.8 6.202
C6–H18 113.6 109.1 -2.032
C8–H19 116.3 109.0 -3.019
C8–H20 115.9 109.1 -3.137
C8–H21 108.1 108.5 0.421
O12–H22 98.2 96.7 -1.479